Calculated conformers (isolated molecules, atoms numbered as in the SMILES, hydrogens last, ±0.4 kJ/mol):

CC(C)(C)C/N=C\CC#N

conformer,shape,ΔE (kJ/mol)
1,C1-C2-C5-N6 -61°; C2-C5-N6-C7 -176°; N6-C7-C8-C9 -176°,0.00
2,C1-C2-C5-N6 61°; C2-C5-N6-C7 173°; N6-C7-C8-C9 -104°,3.66
3,C1-C2-C5-N6 -177°; C2-C5-N6-C7 -111°; N6-C7-C8-C9 124°,3.70

CC(C)(C)C/N=C/CC(N)=O

conformer,shape,ΔE (kJ/mol)
1,C1-C2-C5-N6 62°; C2-C5-N6-C7 -120°; N6-C7-C8-C9 2°; C7-C8-C9-N10 -5°; C8-C9-N10-H26 178°; hydrogen bond N10-H···N6 1.95 Å,0.00
2,C1-C2-C5-N6 -59°; C2-C5-N6-C7 -120°; N6-C7-C8-C9 -13°; C7-C8-C9-N10 22°; C8-C9-N10-H26 -14°; hydrogen bond N10-H···N6 1.96 Å,0.03
3,C1-C2-C5-N6 -179°; C2-C5-N6-C7 125°; N6-C7-C8-C9 126°; C7-C8-C9-N10 -125°; C8-C9-N10-H26 177°,8.42
4,C1-C2-C5-N6 180°; C2-C5-N6-C7 124°; N6-C7-C8-C9 -125°; C7-C8-C9-N10 124°; C8-C9-N10-H26 -175°,8.79

CC(C)(C)C/N=C\CC(N)=O

conformer,shape,ΔE (kJ/mol)
1,C1-C2-C5-N6 -60°; C2-C5-N6-C7 153°; N6-C7-C8-C9 -85°; C7-C8-C9-N10 8°; C8-C9-N10-H26 4°,0.00
2,C1-C2-C5-N6 60°; C2-C5-N6-C7 -154°; N6-C7-C8-C9 83°; C7-C8-C9-N10 -4°; C8-C9-N10-H26 -177°,0.05
3,C1-C2-C5-N6 -180°; C2-C5-N6-C7 153°; N6-C7-C8-C9 -81°; C7-C8-C9-N10 -3°; C8-C9-N10-H26 176°,0.09
4,C1-C2-C5-N6 177°; C2-C5-N6-C7 120°; N6-C7-C8-C9 73°; C7-C8-C9-N10 8°; C8-C9-N10-H26 -12°,1.97
5,C1-C2-C5-N6 179°; C2-C5-N6-C7 -174°; N6-C7-C8-C9 -174°; C7-C8-C9-N10 145°; C8-C9-N10-H26 177°,2.70

CC(C)(C)C/N=C/CC1CC1

conformer,shape,ΔE (kJ/mol)
1,C1-C2-C5-N6 178°; C2-C5-N6-C7 120°; N6-C7-C8-C9 112°; C7-C8-C9-C10 -80°,0.00
2,C1-C2-C5-N6 -179°; C2-C5-N6-C7 122°; N6-C7-C8-C9 116°; C7-C8-C9-C10 -79°,0.07
3,C1-C2-C5-N6 -178°; C2-C5-N6-C7 125°; N6-C7-C8-C9 122°; C7-C8-C9-C10 82°,0.49
4,C1-C2-C5-N6 60°; C2-C5-N6-C7 118°; N6-C7-C8-C9 112°; C7-C8-C9-C10 81°,0.61
5,C1-C2-C5-N6 -60°; C2-C5-N6-C7 -123°; N6-C7-C8-C9 121°; C7-C8-C9-C10 152°,0.85

CC(C)(C)C/N=C\CC=O

conformer,shape,ΔE (kJ/mol)
1,C1-C2-C5-N6 60°; C2-C5-N6-C7 -177°; N6-C7-C8-C9 -179°; C7-C8-C9-O10 0°,0.00
2,C1-C2-C5-N6 60°; C2-C5-N6-C7 132°; N6-C7-C8-C9 -80°; C7-C8-C9-O10 120°,0.49
3,C1-C2-C5-N6 60°; C2-C5-N6-C7 172°; N6-C7-C8-C9 -88°; C7-C8-C9-O10 117°,1.52
4,C1-C2-C5-N6 61°; C2-C5-N6-C7 -179°; N6-C7-C8-C9 96°; C7-C8-C9-O10 116°,2.19
5,C1-C2-C5-N6 56°; C2-C5-N6-C7 109°; N6-C7-C8-C9 -135°; C7-C8-C9-O10 7°,3.12

CC(C)(C)C/N=C/CCN

conformer,shape,ΔE (kJ/mol)
1,C1-C2-C5-N6 63°; C2-C5-N6-C7 121°; N6-C7-C8-C9 1°; C7-C8-C9-N10 66°; C8-C9-N10-H27 171°,0.00
2,C1-C2-C5-N6 -179°; C2-C5-N6-C7 -122°; N6-C7-C8-C9 106°; C7-C8-C9-N10 -65°; C8-C9-N10-H27 54°,6.77
3,C1-C2-C5-N6 -180°; C2-C5-N6-C7 120°; N6-C7-C8-C9 127°; C7-C8-C9-N10 -58°; C8-C9-N10-H27 -60°,7.31
4,C1-C2-C5-N6 -62°; C2-C5-N6-C7 -124°; N6-C7-C8-C9 -113°; C7-C8-C9-N10 -178°; C8-C9-N10-H27 58°,9.05